Enthalpies of isomers, computed (isolated molecules, 298.15 K)

C8H17NO (±0.8 kJ/mol)

isomer: enthalpy above the lowest of these (kJ/mol)
- CC[C@H]1C[C@H](N(C)C)CO1: 0
- CC[C@H]1C[C@@H](N(C)C)CO1: 1

C11H13N (±0.9 kJ/mol)

- C=CC/N=C\c1ccc(C)cc1: 22
- C=CC/N=C/c1ccc(C)cc1: 0

C7H13F2NOSi (±2 kJ/mol)

- C[Si](C)(C)[C@H]1NC(=O)[C@@H]1C(F)F: 0
- C[Si](C)(C)C[C@](O)(C#N)C(F)F: 6
- C[Si](C)(C)[C@](O)(C#N)CC(F)F: 2